**Reaction thermochemistry, calculated (isolated molecules, 298.15 K, machine-learned potential, ±0.7 kcal/mol)**

reaction                                                              type                                             reaction enthalpy (kcal/mol)  Gibbs energy of reaction (kcal/mol)  log10 K
N#Cc1ccc(C=O)nc1 + [H][H] -> N#Cc1ccc(CO)nc1                          hydrogenation of the C=O bond                    -18.4                         -9.9                                 7.2
N#Cc1ccc(C=O)nc1 + ClCl -> N#Cc1cnc(C=O)cc1Cl + Cl                    chlorination of the aromatic ring                -26.9                         -26.4                                19.3
N#Cc1ccc(C=O)nc1 + O[N+](=O)[O-] -> N#Cc1cnc(C=O)cc1[N+](=O)[O-] + O  nitration of the aromatic ring with nitric acid  -20.3                         -18.9                                13.9
N#Cc1ccc(C=O)nc1 + CO -> COC(O)c1ccc(C#N)cn1                          addition of methanol to the carbonyl group       -11.8                         1.0                                  -0.7